## Reaction enthalpies from bond strengths, calculated (isolated molecules, 298.15 K, bond dissociation enthalpies in kJ/mol, machine-learned potential, ±2 kJ/mol)

O=C(O)CNC(=O)NOC(F)(F)F + hydrogen peroxide, OO → O=C(O)CNO + O=C(O)NOC(F)(F)F
Broken: N-C in O=C(O)CNC(=O)NOC(F)(F)F 412, O-O in hydrogen peroxide, OO 210
Formed: N-O in O=C(O)CNO 262, C-O in O=C(O)NOC(F)(F)F 450
ΔH = 622 - 712 = -90 kJ/mol

O=C(O)CNC(=O)Nc1ccco1 + hydrogen chloride, Cl → O=C(O)CCl + NC(=O)Nc1ccco1
Broken: C-N in O=C(O)CNC(=O)Nc1ccco1 357, Cl-H in hydrogen chloride, Cl 431
Formed: C-Cl in O=C(O)CCl 317, N-H in NC(=O)Nc1ccco1 444
ΔH = 788 - 761 = 27 kJ/mol

C#CNC(=S)Nc1ccccc1 + hydrogen peroxide, OO → ONC(=S)Nc1ccccc1 + hydroxyacetylene, C#CO
Broken: N-C in C#CNC(=S)Nc1ccccc1 464, O-O in hydrogen peroxide, OO 210
Formed: N-O in ONC(=S)Nc1ccccc1 232, C-O in hydroxyacetylene, C#CO 512
ΔH = 674 - 744 = -70 kJ/mol

C=C(C)NC(=S)NCC(C)=O + ammonia, N → CC(=O)CNC(=S)NN + propene, C=CC
Broken: N-C in C=C(C)NC(=S)NCC(C)=O 387, N-H in ammonia, N 449
Formed: N-N in CC(=O)CNC(=S)NN 265, C-H in propene, C=CC 450
ΔH = 836 - 715 = 121 kJ/mol

C=C(C)NC(=S)NP(C)C + methane, C → isobutene, C=C(C)C + CP(C)NC(N)=S
Broken: C-N in C=C(C)NC(=S)NP(C)C 354, C-H in methane, C 438
Formed: C-C in isobutene, C=C(C)C 415, N-H in CP(C)NC(N)=S 387
ΔH = 792 - 802 = -10 kJ/mol